Calculated bond dissociation enthalpy by substituent (isolated molecules, 298.15 K, machine-learned potential, ±0.03 eV):

substituent,molecule,product,bond dissociation enthalpy (eV)
acetoxy,CC(=O)OCNC(=O)c1cccc(C2CC2)c1,[CH2]OC(C)=O + [NH]C(=O)c1cccc(C2CC2)c1,4.239
mercapto,O=C(NCS)c1cccc(C2CC2)c1,[NH]C(=O)c1cccc(C2CC2)c1 + [CH2]S,3.868
cyano,N#CCNC(=O)c1cccc(C2CC2)c1,[CH2]C#N + [NH]C(=O)c1cccc(C2CC2)c1,3.625
methylthio,CSCNC(=O)c1cccc(C2CC2)c1,[CH2]SC + [NH]C(=O)c1cccc(C2CC2)c1,3.820
methylsulfonyl,CS(=O)(=O)CNC(=O)c1cccc(C2CC2)c1,[CH2]S(C)(=O)=O + [NH]C(=O)c1cccc(C2CC2)c1,4.271
chloro,O=C(NCCl)c1cccc(C2CC2)c1,[NH]C(=O)c1cccc(C2CC2)c1 + [CH2]Cl,4.044
carboxy,O=C(O)CNC(=O)c1cccc(C2CC2)c1,[CH2]C(=O)O + [NH]C(=O)c1cccc(C2CC2)c1,3.934
formyl,O=CCNC(=O)c1cccc(C2CC2)c1,[CH2]C=O + [NH]C(=O)c1cccc(C2CC2)c1,3.840
nitro,O=C(NC[N+](=O)[O-])c1cccc(C2CC2)c1,[NH]C(=O)c1cccc(C2CC2)c1 + [CH2][N+](=O)[O-],4.154
hydroxy,O=C(NCO)c1cccc(C2CC2)c1,[NH]C(=O)c1cccc(C2CC2)c1 + [CH2]O,4.158
dimethylamino,CN(C)CNC(=O)c1cccc(C2CC2)c1,[CH2]N(C)C + [NH]C(=O)c1cccc(C2CC2)c1,3.827
fluoro,O=C(NCF)c1cccc(C2CC2)c1,[NH]C(=O)c1cccc(C2CC2)c1 + [CH2]F,4.310
methyl,CCNC(=O)c1cccc(C2CC2)c1,[CH2]C + [NH]C(=O)c1cccc(C2CC2)c1,4.085
hydroxymethyl,O=C(NCCO)c1cccc(C2CC2)c1,[NH]C(=O)c1cccc(C2CC2)c1 + [CH2]CO,4.185
carbamoyl,NC(=O)CNC(=O)c1cccc(C2CC2)c1,[CH2]C(N)=O + [NH]C(=O)c1cccc(C2CC2)c1,4.039
cyclopropyl,O=C(NCC1CC1)c1cccc(C2CC2)c1,[NH]C(=O)c1cccc(C2CC2)c1 + [CH2]C1CC1,3.995
aminomethyl,NCCNC(=O)c1cccc(C2CC2)c1,[CH2]CN + [NH]C(=O)c1cccc(C2CC2)c1,4.174
methoxycarbonyl,COC(=O)CNC(=O)c1cccc(C2CC2)c1,[CH2]C(=O)OC + [NH]C(=O)c1cccc(C2CC2)c1,3.959
isopropyl,CC(C)CNC(=O)c1cccc(C2CC2)c1,[CH2]C(C)C + [NH]C(=O)c1cccc(C2CC2)c1,4.129
ethyl,CCCNC(=O)c1cccc(C2CC2)c1,[CH2]CC + [NH]C(=O)c1cccc(C2CC2)c1,4.111
trifluoromethyl,O=C(NCC(F)(F)F)c1cccc(C2CC2)c1,[NH]C(=O)c1cccc(C2CC2)c1 + [CH2]C(F)(F)F,4.146
tert-butyl,CC(C)(C)CNC(=O)c1cccc(C2CC2)c1,[CH2]C(C)(C)C + [NH]C(=O)c1cccc(C2CC2)c1,4.157
bromo,O=C(NCBr)c1cccc(C2CC2)c1,[NH]C(=O)c1cccc(C2CC2)c1 + [CH2]Br,4.097
amino,NCNC(=O)c1cccc(C2CC2)c1,[CH2]N + [NH]C(=O)c1cccc(C2CC2)c1,3.935
H,CNC(=O)c1cccc(C2CC2)c1,[CH3] + [NH]C(=O)c1cccc(C2CC2)c1,4.048
ethynyl,C#CCNC(=O)c1cccc(C2CC2)c1,C#C[CH2] + [NH]C(=O)c1cccc(C2CC2)c1,3.526
vinyl,C=CCNC(=O)c1cccc(C2CC2)c1,[CH2]C=C + [NH]C(=O)c1cccc(C2CC2)c1,3.451
methoxy,COCNC(=O)c1cccc(C2CC2)c1,[CH2]OC + [NH]C(=O)c1cccc(C2CC2)c1,4.113
acetyl,CC(=O)CNC(=O)c1cccc(C2CC2)c1,[CH2]C(C)=O + [NH]C(=O)c1cccc(C2CC2)c1,3.876
acetamido,CC(=O)NCNC(=O)c1cccc(C2CC2)c1,[CH2]NC(C)=O + [NH]C(=O)c1cccc(C2CC2)c1,4.033